Computed vibrations (isolated molecules, harmonic)

Cc1cnnc(NC(=O)Nc2cccc3c2NC[C@@H]2CCC[C@H]32)n1, C17H20N6O:

Frequencies (harmonic, cm-1): 16, 19, 24, 35, 50, 61, 85, 100, 136, 173, 181, 209, 222, 227, 255, 262, 305, 323, 361, 369, 408, 425, 440, 468, 510, 524, 539, 563, 573, 582, 615, 618, 629, 630, 684, 711, 729, 749, 756, 768, 793, 800, 811, 814, 826, 858, 866, 897, 900, 919, 921, 935, 958, 978, 981, 1002, 1005, 1022, 1036, 1045, 1062, 1072, 1094, 1112, 1133, 1134, 1150, 1164, 1193, 1201, 1218, 1237, 1246, 1260, 1270, 1280, 1287, 1304, 1316, 1320, 1324, 1340, 1349, 1355, 1359, 1367, 1378, 1401, 1415, 1440, 1481, 1486, 1490, 1491, 1493, 1503, 1512, 1518, 1535, 1545, 1595, 1610, 1626, 1643, 1673, 1782, 2973, 3030, 3042, 3051, 3051, 3053, 3063, 3082, 3098, 3105, 3114, 3120, 3164, 3170, 3200, 3202, 3247, 3446, 3560, 3625
Zero-point energy: 228.5 kcal/mol
Entropy at 298.15 K (vibrations below 60 cm^-1 counted as 60): 619.0 J/(mol K)
Rotational constants (GHz): 0.450, 0.135, 0.109

Cc1cnnc(N[C@@]2(Br)C[C@@]2(C)[Si](C)(C)C)c1, C12H20BrN3Si:

Frequencies (harmonic, cm-1): 29, 37, 39, 42, 68, 90, 104, 139, 156, 164, 172, 183, 186, 194, 199, 207, 216, 233, 260, 286, 311, 328, 356, 379, 402, 442, 463, 530, 550, 566, 603, 618, 645, 682, 697, 700, 705, 762, 767, 772, 776, 829, 862, 865, 873, 877, 902, 922, 957, 988, 991, 1013, 1050, 1066, 1068, 1074, 1102, 1148, 1190, 1214, 1230, 1239, 1287, 1290, 1296, 1336, 1378, 1390, 1418, 1420, 1458, 1462, 1463, 1469, 1475, 1476, 1477, 1485, 1492, 1496, 1501, 1503, 1514, 1599, 1650, 3025, 3026, 3027, 3034, 3045, 3103, 3104, 3106, 3108, 3111, 3113, 3115, 3124, 3125, 3127, 3135, 3181, 3206, 3221, 3578
Zero-point energy: 189.4 kcal/mol
Entropy at 298.15 K (vibrations below 60 cm^-1 counted as 60): 625.1 J/(mol K)
Rotational constants (GHz): 0.450, 0.239, 0.186

Cc1cnnc(P(C)C)c1C#N, C8H10N3P:

Frequencies (harmonic, cm-1): 17, 69, 88, 121, 139, 167, 202, 204, 207, 236, 256, 289, 355, 396, 398, 473, 532, 583, 596, 610, 691, 728, 787, 826, 836, 892, 903, 920, 930, 979, 1021, 1064, 1083, 1157, 1205, 1290, 1311, 1326, 1333, 1424, 1432, 1462, 1472, 1474, 1485, 1487, 1489, 1573, 1594, 2277, 3036, 3038, 3048, 3117, 3128, 3128, 3137, 3138, 3144, 3186
Zero-point energy: 105.1 kcal/mol
Entropy at 298.15 K (vibrations below 60 cm^-1 counted as 60): 471.4 J/(mol K)
Rotational constants (GHz): 1.230, 0.671, 0.490

Cc1cnnc(S(N)(=O)=O)c1NC/C=N/O, C7H11N5O3S:

Frequencies (harmonic, cm-1): 26, 40, 48, 82, 119, 156, 181, 217, 228, 248, 263, 274, 294, 313, 314, 340, 374, 411, 428, 448, 467, 510, 557, 570, 596, 599, 634, 724, 728, 740, 782, 838, 875, 900, 937, 943, 952, 1013, 1022, 1047, 1064, 1111, 1115, 1156, 1194, 1231, 1261, 1281, 1289, 1345, 1361, 1395, 1404, 1418, 1440, 1454, 1483, 1500, 1519, 1576, 1590, 1608, 1654, 1710, 3041, 3068, 3108, 3112, 3115, 3131, 3177, 3516, 3519, 3624, 3841
Zero-point energy: 128.2 kcal/mol
Entropy at 298.15 K (vibrations below 60 cm^-1 counted as 60): 521.3 J/(mol K)
Rotational constants (GHz): 0.664, 0.388, 0.320

Cc1cnnc(S(N)(=O)=O)c1NC/C=N\O, C7H11N5O3S:

Frequencies (harmonic, cm-1): 40, 64, 73, 97, 124, 170, 179, 213, 236, 249, 272, 289, 300, 307, 332, 355, 379, 446, 452, 464, 510, 555, 562, 571, 600, 607, 646, 718, 766, 792, 808, 848, 870, 888, 912, 935, 944, 961, 1021, 1036, 1064, 1108, 1113, 1143, 1191, 1216, 1257, 1286, 1325, 1332, 1345, 1376, 1393, 1404, 1417, 1454, 1483, 1494, 1514, 1547, 1591, 1606, 1634, 1690, 3041, 3077, 3109, 3123, 3135, 3180, 3183, 3517, 3552, 3627, 3808
Zero-point energy: 128.6 kcal/mol
Entropy at 298.15 K (vibrations below 60 cm^-1 counted as 60): 511.6 J/(mol K)
Rotational constants (GHz): 0.664, 0.496, 0.353

Cc1cnnc(S)c1C#CN1C[C@@H]2CCCC[C@H]2N1, C14H18N4S:

Frequencies (harmonic, cm-1): 12, 21, 31, 60, 95, 109, 126, 162, 177, 208, 215, 245, 291, 305, 318, 328, 340, 346, 356, 412, 450, 470, 480, 511, 527, 532, 570, 575, 596, 613, 653, 773, 774, 799, 846, 850, 866, 879, 908, 918, 935, 943, 959, 980, 989, 1025, 1050, 1060, 1078, 1080, 1084, 1099, 1134, 1142, 1158, 1177, 1184, 1204, 1211, 1239, 1273, 1281, 1284, 1320, 1324, 1326, 1337, 1352, 1373, 1376, 1380, 1388, 1409, 1412, 1418, 1452, 1478, 1486, 1491, 1492, 1494, 1498, 1509, 1522, 1583, 1590, 2282, 2702, 2997, 3007, 3021, 3024, 3026, 3032, 3036, 3038, 3080, 3085, 3089, 3094, 3103, 3112, 3134, 3180, 3455
Zero-point energy: 191.3 kcal/mol
Entropy at 298.15 K (vibrations below 60 cm^-1 counted as 60): 565.6 J/(mol K)
Rotational constants (GHz): 0.770, 0.145, 0.128